## Computed enthalpies of isomers of C12H13NO3 (isolated molecules, 298.15 K, machine-learned potential, ±0.3 kcal/mol)

isomer,enthalpy above the lowest of these (kcal/mol)
O=C1CC[C@@H](c2ccccc2)C[C@@H]1[N+](=O)[O-],0.0
O=C1CC[C@@H](c2ccccc2)C[C@H]1[N+](=O)[O-],0.1